# Conformers (calculated, gas phase, atoms numbered as in the SMILES, hydrogens last, ±0.4 kJ/mol)

## FC(F)(F)O/C(=C/Cl)C1CC1

conformer	shape	energy above the lowest (kJ/mol)
1	F1-C2-O5-C6 -48°; C2-O5-C6-C7 -67°; O5-C6-C9-C10 33°	0.0
2	F1-C2-O5-C6 64°; C2-O5-C6-C7 -102°; O5-C6-C9-C10 47°	7.0
3	F1-C2-O5-C6 62°; C2-O5-C6-C7 -1°; O5-C6-C9-C10 -106°	10.6
4	F1-C2-O5-C6 -77°; C2-O5-C6-C7 -123°; O5-C6-C9-C10 -85°	10.7

## FC(F)(F)O/C(=C\Cl)C1CC1

conformer	shape	energy above the lowest (kJ/mol)
1	F1-C2-O5-C6 166°; C2-O5-C6-C7 -126°; O5-C6-C9-C10 -163°	0.0
2	F1-C2-O5-C6 -45°; C2-O5-C6-C7 132°; O5-C6-C9-C10 -73°	1.8